Computed reaction enthalpies from bond strengths (gas phase, 298.15 K, bond dissociation enthalpies in kcal/mol, machine-learned potential, ±0.4 kcal/mol):

CC(O)(O)S + hydrogen fluoride, F -> fluoromethane, CF + OC(O)S
Broken: C-C in CC(O)(O)S 86.8, F-H in hydrogen fluoride, F 136.3
Formed: C-F in fluoromethane, CF 110.3, C-H in OC(O)S 93.4
ΔH = 223.1 - 203.7 = 19.4 kcal/mol

CC(=O)CC=O + hydrogen, [H][H] -> methane, C + O=CCC=O
Broken: C-C in CC(=O)CC=O 85.0, H-H in hydrogen, [H][H] 104.1
Formed: C-H in methane, C 104.7, C-H in O=CCC=O 89.1
ΔH = 189.1 - 193.8 = -4.7 kcal/mol

CC(=O)OC1CN(O)CCO1 + hydrogen, [H][H] -> methane, C + O=COC1CN(O)CCO1
Broken: C-C in CC(=O)OC1CN(O)CCO1 91.8, H-H in hydrogen, [H][H] 104.1
Formed: C-H in methane, C 104.7, C-H in O=COC1CN(O)CCO1 97.8
ΔH = 195.9 - 202.5 = -6.6 kcal/mol